A relaxed molecule, computed positions (bohr). Atoms in the order of the SMILES, hydrogens last

Cc1ccc(/C=C\[C@H]2C[C@H]2CC#N)cc1:

C1: at (1.385, 8.787, 1.092)
C2: at (0.582, 6.255, 0.093)
C3: at (1.717, 4.034, 0.939)
C4: at (1.009, 1.691, -0.019)
C5: at (-0.876, 1.505, -1.858)
C6: at (-1.673, -0.933, -2.928)
C7: at (-1.979, -3.112, -1.671)
C8: at (-1.727, -3.461, 1.088)
C9: at (-2.595, -5.912, 2.254)
C10: at (0.168, -5.310, 2.176)
C11: at (1.900, -6.767, 0.440)
C12: at (4.119, -5.258, -0.245)
N13: at (5.854, -4.018, -0.721)
C14: at (-1.980, 3.737, -2.741)
C15: at (-1.278, 6.067, -1.768)
H16: at (2.382, 8.596, 2.881)
H17: at (-0.237, 10.018, 1.383)
H18: at (2.651, 9.730, -0.235)
H19: at (3.193, 4.134, 2.349)
H20: at (1.978, 0.008, 0.614)
H21: at (-2.097, -0.930, -4.933)
H22: at (-2.565, -4.752, -2.754)
H23: at (-2.001, -1.770, 2.202)
H24: at (-3.277, -7.341, 0.962)
H25: at (-3.548, -5.855, 4.056)
H26: at (1.032, -4.743, 3.939)
H27: at (0.923, -7.297, -1.291)
H28: at (2.549, -8.501, 1.342)
H29: at (-3.421, 3.634, -4.190)
H30: at (-2.176, 7.766, -2.467)

Bonds of each atom but hydrogen, with their lengths:
C1: C2 2.838, H16 2.057, H17 2.057, H18 2.062
C2: C1 2.838, C3 2.634, C15 2.638
C3: C2 2.634, C4 2.628, H19 2.044
C4: C3 2.628, C5 2.640, H20 2.043
C5: C4 2.640, C6 2.779, C14 2.642
C6: C5 2.779, C7 2.534, H21 2.049
C7: C6 2.534, C8 2.792, H22 2.051
C8: C7 2.792, C9 2.850, C10 2.862, H23 2.043
C9: C8 2.850, C10 2.829, H24 2.044, H25 2.039
C10: C8 2.862, C9 2.829, C11 2.852, H26 2.044
C11: C10 2.852, C12 2.770, H27 2.057, H28 2.060
C12: C11 2.770, N13 2.185
N13: C12 2.185
C14: C5 2.642, C15 2.621, H29 2.046
C15: C2 2.638, C14 2.621, H30 2.045

Double bond: C6=C7
Triple bond: C12#N13
Aromatic bonds: C2:C3, C2:C15, C3:C4, C4:C5, C5:C14, C14:C15

Angles: C1–C2–C3 121°, C1–C2–C15 121°, C3–C2–C15 118°, C2–C3–C4 121°, C3–C4–C5 121°, C4–C5–C6 122°, C4–C5–C14 118°, C6–C5–C14 120°, C5–C6–C7 127°, C6–C7–C8 126°, C7–C8–C9 119°, C7–C8–C10 121°, C9–C8–C10 59°, C8–C9–C10 61°, C8–C10–C9 60°, C8–C10–C11 120°, C9–C10–C11 120°, C10–C11–C12 111°, C11–C12–N13 178°, C5–C14–C15 121°, C2–C15–C14 121°